Calculated bonds broken and formed (isolated molecules, 298.15 K, bond dissociation enthalpies in kcal/mol, ±0.5 kcal/mol):

CC(=O)CC(C)CC(=O)O + ammonia, N → CC(=O)CC(N)CC(=O)O + methane, C; broken C-C in CC(=O)CC(C)CC(=O)O 88.9, N-H in ammonia, N 107.2; formed C-N in CC(=O)CC(N)CC(=O)O 88.9, C-H in methane, C 104.7; ΔH 196.1 - 193.6 = 2.5 kcal/mol